# Proton affinities (computed, gas phase, 298.15 K, from a machine-learned potential, ±0.5 kcal/mol)

## O=CC1CC(Cl)OC1=O

| ion formed | atom | proton affinity (kcal/mol) |
| --- | --- | --- |
| O=CC1CC(Cl)OC1=[OH+] | O | 192.7 |

## O=CC1CC(S)OC1=O

| ion formed | atom | proton affinity (kcal/mol) |
| --- | --- | --- |
| O=CC1CC(S)OC1=[OH+] | O | 198.0 |
| O=CC1CC([SH2+])OC1=O | S | 185.4 |
| O=CC1CC(S)[OH+]C1=O | O | 177.0 |